Dissociation curves, calculated (isolated molecules, molecules kept rigid in the shapes that they have in contact, zero with the same shapes far apart, ±0.4 kJ/mol)

FC1CC1 and furan, c1ccoc1, C···O

{"distance_angstrom": 2.96, "energy_kj_per_mol": -4.2}
{"distance_angstrom": 3.16, "energy_kj_per_mol": -11.4}
{"distance_angstrom": 3.36, "energy_kj_per_mol": -12.9}
{"distance_angstrom": 3.56, "energy_kj_per_mol": -12.1}
{"distance_angstrom": 3.76, "energy_kj_per_mol": -10.5}
{"distance_angstrom": 4.06, "energy_kj_per_mol": -8.0}
{"distance_angstrom": 4.36, "energy_kj_per_mol": -5.9}
{"distance_angstrom": 4.86, "energy_kj_per_mol": -3.6}
{"distance_angstrom": 5.36, "energy_kj_per_mol": -2.3}
{"distance_angstrom": 6.36, "energy_kj_per_mol": -1.0}
{"distance_angstrom": 7.36, "energy_kj_per_mol": -0.6}
{"distance_angstrom": 9.36, "energy_kj_per_mol": -0.2}

N#C[C@@H](Cl)C[SiH3] and hydrogen fluoride, F, N···H

{"distance_angstrom": 1.43, "energy_kj_per_mol": -8.7}
{"distance_angstrom": 1.63, "energy_kj_per_mol": -29.6}
{"distance_angstrom": 1.83, "energy_kj_per_mol": -34.0}
{"distance_angstrom": 2.03, "energy_kj_per_mol": -31.8}
{"distance_angstrom": 2.23, "energy_kj_per_mol": -27.5}
{"distance_angstrom": 2.53, "energy_kj_per_mol": -21.0}
{"distance_angstrom": 2.83, "energy_kj_per_mol": -15.8}
{"distance_angstrom": 3.33, "energy_kj_per_mol": -10.1}
{"distance_angstrom": 3.83, "energy_kj_per_mol": -6.8}
{"distance_angstrom": 4.83, "energy_kj_per_mol": -3.5}
{"distance_angstrom": 5.83, "energy_kj_per_mol": -2.0}
{"distance_angstrom": 7.83, "energy_kj_per_mol": -1.0}

Cl[C@@H]1C=N1 and hydrogen chloride, Cl, N···Cl

{"distance_angstrom": 2.91, "energy_kj_per_mol": -8.1}
{"distance_angstrom": 3.11, "energy_kj_per_mol": -18.4}
{"distance_angstrom": 3.31, "energy_kj_per_mol": -20.6}
{"distance_angstrom": 3.51, "energy_kj_per_mol": -19.4}
{"distance_angstrom": 3.71, "energy_kj_per_mol": -16.9}
{"distance_angstrom": 4.01, "energy_kj_per_mol": -13.0}
{"distance_angstrom": 4.31, "energy_kj_per_mol": -9.7}
{"distance_angstrom": 4.81, "energy_kj_per_mol": -6.0}
{"distance_angstrom": 5.31, "energy_kj_per_mol": -3.9}
{"distance_angstrom": 6.31, "energy_kj_per_mol": -1.9}
{"distance_angstrom": 7.31, "energy_kj_per_mol": -1.0}
{"distance_angstrom": 9.31, "energy_kj_per_mol": -0.4}

C=C(C)CC#N and methanethiol, CS, C···S

{"distance_angstrom": 3.22, "energy_kj_per_mol": -11.9}
{"distance_angstrom": 3.42, "energy_kj_per_mol": -18.3}
{"distance_angstrom": 3.62, "energy_kj_per_mol": -19.8}
{"distance_angstrom": 3.82, "energy_kj_per_mol": -18.9}
{"distance_angstrom": 4.02, "energy_kj_per_mol": -16.9}
{"distance_angstrom": 4.32, "energy_kj_per_mol": -13.6}
{"distance_angstrom": 4.62, "energy_kj_per_mol": -10.6}
{"distance_angstrom": 5.12, "energy_kj_per_mol": -6.9}
{"distance_angstrom": 5.62, "energy_kj_per_mol": -4.6}
{"distance_angstrom": 6.62, "energy_kj_per_mol": -2.2}
{"distance_angstrom": 7.62, "energy_kj_per_mol": -1.2}
{"distance_angstrom": 9.62, "energy_kj_per_mol": -0.5}

O=CCC(=O)Cl and 2-pyridone, O=c1cccc[nH]1, C···O

{"distance_angstrom": 2.30, "energy_kj_per_mol": -28.5}
{"distance_angstrom": 2.50, "energy_kj_per_mol": -43.0}
{"distance_angstrom": 2.70, "energy_kj_per_mol": -46.4}
{"distance_angstrom": 2.90, "energy_kj_per_mol": -44.4}
{"distance_angstrom": 3.10, "energy_kj_per_mol": -39.9}
{"distance_angstrom": 3.40, "energy_kj_per_mol": -32.1}
{"distance_angstrom": 3.70, "energy_kj_per_mol": -25.1}
{"distance_angstrom": 4.20, "energy_kj_per_mol": -16.5}
{"distance_angstrom": 4.70, "energy_kj_per_mol": -11.0}
{"distance_angstrom": 5.70, "energy_kj_per_mol": -5.3}
{"distance_angstrom": 6.70, "energy_kj_per_mol": -2.8}
{"distance_angstrom": 8.70, "energy_kj_per_mol": -1.1}

O=C(S)CCO and methyl formate, COC=O, H···O

{"distance_angstrom": 1.68, "energy_kj_per_mol": -10.5}
{"distance_angstrom": 1.88, "energy_kj_per_mol": -23.4}
{"distance_angstrom": 2.08, "energy_kj_per_mol": -26.2}
{"distance_angstrom": 2.28, "energy_kj_per_mol": -24.7}
{"distance_angstrom": 2.48, "energy_kj_per_mol": -21.8}
{"distance_angstrom": 2.78, "energy_kj_per_mol": -17.1}
{"distance_angstrom": 3.08, "energy_kj_per_mol": -13.2}
{"distance_angstrom": 3.58, "energy_kj_per_mol": -8.6}
{"distance_angstrom": 4.08, "energy_kj_per_mol": -5.8}
{"distance_angstrom": 5.08, "energy_kj_per_mol": -2.9}
{"distance_angstrom": 6.08, "energy_kj_per_mol": -1.6}
{"distance_angstrom": 8.08, "energy_kj_per_mol": -0.6}